**Enthalpies of isomers (calculated, gas phase, 298.15 K)**

C12H12N4O3S2 (±0.3 kcal/mol):

isomer: relative enthalpy (kcal/mol)
CS(=O)(=O)[C@@H]1CC[C@@H](C(=O)c2nncs2)c2nccnc21: 0.0
CS(=O)(=O)[C@@H]1CC[C@H](C(=O)c2nncs2)c2nccnc21: 1.6

C11H14O2 (±0.2 kcal/mol):

C=C[C@@H](OC/C=C\C#CC)C(C)=O: 0.0
C=C[C@@H](OC/C=C/C#CC)C(C)=O: 1.9

C7H10N2O (±0.5 kcal/mol):

CCc1nc(C(C)=O)c[nH]1: 0.0
COc1c[nH]c(C2CC2)n1: 37.1

C13H16Cl2NO2P (±0.3 kcal/mol):

CC[P@@](CCl)c1cc(O)c(Cl)c(/C=C\NC(C)=O)c1: 0.0
CC[P@@](CCl)c1cc(O)c(Cl)c(/C=C/NC(C)=O)c1: 3.6

C4H5FN2O (±0.4 kcal/mol):

N#C[C@@H](CF)C(N)=O: 0.0
N#CCC(=O)NCF: 0.9
N#CCNC(=O)CF: 7.4
[N-]=[N+]=CC(=O)CCF: 39.8
NC(=O)/C=C/C=N/F: 49.3

C8H10F2O2 (±0.2 kcal/mol):

C=C/C=C(/C(=O)COC)C(F)F: 0.0
C=C/C=C(\C(=O)COC)C(F)F: 1.0